**Electron affinities of radicals (computed, isolated molecules, 298.15 K, from a machine-learned potential, ±0.02 eV)**

radical: anion; electron affinity (eV)
COC(=O)C(=O)[CH]C=O: COC(=O)C(=O)[CH-]C=O; 3.201
COCC1CN1[S]: COCC1CN1[S-]; 1.946
CCC=N[CH]C(=O)O: CCC=N[CH-]C(=O)O; 1.958
CCC=NCC([O])=O: CCC=NCC(=O)[O-]; 3.554